Bond lengths and angles (calculated, gas phase, atoms numbered as in the SMILES, hydrogens last):

C1CS[C@H]2O[C@@]23SCC[C@@H]3C1

bond,length (Å)
C1-C2,1.557
C2-S3,1.850
S3-C4,1.786
C4-O5,1.416
O5-C6,1.476
C6-S7,1.777
S7-C8,1.866
C8-C9,1.552
C9-C10,1.518
C10-C11,1.530
C11-C1,1.570
C6-C4,1.446
C10-C6,1.513
C1-H12,1.093
C1-H13,1.093
C2-H14,1.091
C2-H15,1.090
C4-H16,1.081
C8-H17,1.086
C8-H18,1.088
C9-H19,1.089
C9-H20,1.090
C10-H21,1.096
C11-H22,1.092
C11-H23,1.092

angle,value (degrees)
C2-C1-C11,124.2
C1-C2-S3,120.7
C2-S3-C4,84.2
S3-C4-O5,142.1
S3-C4-C6,123.5
O5-C4-C6,62.1
C4-O5-C6,60.0
O5-C6-S7,110.9
O5-C6-C4,58.0
O5-C6-C10,128.9
S7-C6-C4,135.8
S7-C6-C10,104.4
C4-C6-C10,115.0
C6-S7-C8,89.0

C1CS[C@H]2OCC[C@@H]2C1

bond,length (Å)
C1-C2,1.526
C2-S3,1.817
S3-C4,1.805
C4-O5,1.408
O5-C6,1.441
C6-C7,1.530
C7-C8,1.523
C8-C9,1.516
C9-C1,1.531
C8-C4,1.516
C1-H10,1.092
C1-H11,1.092
C2-H12,1.092
C2-H13,1.089
C4-H14,1.099
C6-H15,1.090
C6-H16,1.089
C7-H17,1.088
C7-H18,1.091
C8-H19,1.094
C9-H20,1.095
C9-H21,1.091

angle,value (degrees)
C2-C1-C9,113.3
C1-C2-S3,114.0
C2-S3-C4,93.1
S3-C4-O5,111.6
S3-C4-C8,112.1
O5-C4-C8,106.1
C4-O5-C6,108.1
O5-C6-C7,106.7
C6-C7-C8,101.0
C7-C8-C9,119.6
C7-C8-C4,99.6
C9-C8-C4,111.6
C8-C9-C1,110.2

C1CS[C@H]2OCN[C@H]2C1

bond,length (Å)
C1-C2,1.534
C2-S3,1.824
S3-C4,1.820
C4-O5,1.407
O5-C6,1.445
C6-N7,1.436
N7-C8,1.460
C8-C9,1.520
C9-C1,1.524
C8-C4,1.543
C1-H10,1.092
C1-H11,1.090
C2-H12,1.088
C2-H13,1.089
C4-H14,1.090
C6-H15,1.091
C6-H16,1.086
N7-H17,1.015
C8-H18,1.095
C9-H19,1.092
C9-H20,1.089

angle,value (degrees)
C2-C1-C9,112.2
C1-C2-S3,113.6
C2-S3-C4,97.6
S3-C4-O5,108.4
S3-C4-C8,110.9
O5-C4-C8,105.3
C4-O5-C6,107.8
O5-C6-N7,107.7
C6-N7-C8,102.7
N7-C8-C9,113.4
N7-C8-C4,103.0
C9-C8-C4,114.7
C8-C9-C1,109.9

C1CS[C@H]2OCN[C@@H]2C1

bond,length (Å)
C1-C2,1.528
C2-S3,1.819
S3-C4,1.804
C4-O5,1.406
O5-C6,1.453
C6-N7,1.448
N7-C8,1.462
C8-C9,1.508
C9-C1,1.533
C8-C4,1.520
C1-H10,1.092
C1-H11,1.092
C2-H12,1.089
C2-H13,1.092
C4-H14,1.099
C6-H15,1.089
C6-H16,1.087
N7-H17,1.015
C8-H18,1.094
C9-H19,1.095
C9-H20,1.090

angle,value (degrees)
C2-C1-C9,114.0
C1-C2-S3,114.3
C2-S3-C4,92.2
S3-C4-O5,113.7
S3-C4-C8,111.4
O5-C4-C8,104.6
C4-O5-C6,106.4
O5-C6-N7,108.5
C6-N7-C8,101.3
N7-C8-C9,118.1
N7-C8-C4,101.7
C9-C8-C4,112.0
C8-C9-C1,109.2

C1CS[C@H]2SCC[C@H]2C1

bond,length (Å)
C1-C2,1.520
C2-S3,1.809
S3-C4,1.815
C4-S5,1.811
S5-C6,1.832
C6-C7,1.526
C7-C8,1.524
C8-C9,1.529
C9-C1,1.525
C8-C4,1.530
C1-H10,1.091
C1-H11,1.092
C2-H12,1.092
C2-H13,1.089
C4-H14,1.090
C6-H15,1.087
C6-H16,1.088
C7-H17,1.089
C7-H18,1.090
C8-H19,1.096
C9-H20,1.092
C9-H21,1.094

angle,value (degrees)
C2-C1-C9,111.7
C1-C2-S3,111.5
C2-S3-C4,98.3
S3-C4-S5,108.2
S3-C4-C8,113.5
S5-C4-C8,105.3
C4-S5-C6,93.9
S5-C6-C7,106.7
C6-C7-C8,106.3
C7-C8-C9,116.0
C7-C8-C4,105.2
C9-C8-C4,114.3
C8-C9-C1,115.3

C1CS[C@H]2SCC[C@@H]2C1

bond,length (Å)
C1-C2,1.524
C2-S3,1.814
S3-C4,1.803
C4-S5,1.814
S5-C6,1.832
C6-C7,1.527
C7-C8,1.521
C8-C9,1.521
C9-C1,1.529
C8-C4,1.523
C1-H10,1.092
C1-H11,1.092
C2-H12,1.089
C2-H13,1.092
C4-H14,1.093
C6-H15,1.088
C6-H16,1.087
C7-H17,1.092
C7-H18,1.091
C8-H19,1.095
C9-H20,1.095
C9-H21,1.092

angle,value (degrees)
C2-C1-C9,113.1
C1-C2-S3,113.1
C2-S3-C4,94.6
S3-C4-S5,112.4
S3-C4-C8,112.0
S5-C4-C8,106.2
C4-S5-C6,93.2
S5-C6-C7,106.5
C6-C7-C8,105.8
C7-C8-C9,116.3
C7-C8-C4,104.6
C9-C8-C4,110.8
C8-C9-C1,111.7